## Bonds broken and formed (calculated, gas phase, 298.15 K, bond dissociation enthalpies in kcal/mol, from a machine-learned potential, ±0.5 kcal/mol)

N#CCNC(=O)CN + O (water) -> N#CO + CNC(=O)CN: ΔH 18.1 kcal/mol
  broken: C-C in N#CCNC(=O)CN 110.2, O-H in O (water) 118.6
  formed: C-O in N#CO 117.6, C-H in CNC(=O)CN 93.1

C=CC(C=O)OC + BrBr (bromine) -> COC(Br)C=O + C=CBr: ΔH -5.6 kcal/mol
  broken: C-C in C=CC(C=O)OC 84.0, Br-Br in BrBr (bromine) 46.0
  formed: C-Br in COC(Br)C=O 55.8, C-Br in C=CBr 79.8

COC(C)(C)CN + O (water) -> CC(C)(O)CN + CO (methanol): ΔH 1.0 kcal/mol
  broken: C-O in COC(C)(C)CN 86.1, O-H in O (water) 118.6
  formed: C-O in CC(C)(O)CN 99.0, O-H in CO (methanol) 104.7

CC(C)(N)C#N + ClCl (chlorine) -> CC(C)(Cl)C#N + NCl: ΔH 2.8 kcal/mol
  broken: C-N in CC(C)(N)C#N 77.5, Cl-Cl in ClCl (chlorine) 57.8
  formed: C-Cl in CC(C)(Cl)C#N 71.2, N-Cl in NCl 61.3